Computed proton affinities (gas phase, 298.15 K, machine-learned potential, ±0.7 kcal/mol):

CNC(N)=C(OC(=O)c1ncsn1)C(F)F

{"ion_formed": "C[NH2+]C(N)=C(OC(=O)c1ncsn1)C(F)F", "atom": "N", "proton_affinity_kcal_per_mol": 215.6}
{"ion_formed": "CNC([NH3+])=C(OC(=O)c1ncsn1)C(F)F", "atom": "N", "proton_affinity_kcal_per_mol": 211.0}
{"ion_formed": "CNC(N)=C(OC(=O)c1nsc[nH+]1)C(F)F", "atom": "N", "proton_affinity_kcal_per_mol": 210.0}

CNC(N)c1ncon1

{"ion_formed": "C[NH2+]C(N)c1ncon1", "atom": "N", "proton_affinity_kcal_per_mol": 224.9}
{"ion_formed": "CNC([NH3+])c1ncon1", "atom": "N", "proton_affinity_kcal_per_mol": 218.9}
{"ion_formed": "CNC(N)c1noc[nH+]1", "atom": "N", "proton_affinity_kcal_per_mol": 207.6}
{"ion_formed": "CNC(N)c1nco[nH+]1", "atom": "N", "proton_affinity_kcal_per_mol": 203.9}

CNC(NC1CSc2ccsc2C1)c1ccccc1N(C)C

{"ion_formed": "CNC(NC1CSc2ccsc2C1)c1ccccc1[NH+](C)C", "atom": "N", "proton_affinity_kcal_per_mol": 246.8}
{"ion_formed": "C[NH2+]C(NC1CSc2ccsc2C1)c1ccccc1N(C)C", "atom": "N", "proton_affinity_kcal_per_mol": 245.6}
{"ion_formed": "CNC([NH2+]C1CSc2ccsc2C1)c1ccccc1N(C)C", "atom": "N", "proton_affinity_kcal_per_mol": 244.2}
{"ion_formed": "CNC(NC1C[SH+]c2ccsc2C1)c1ccccc1N(C)C", "atom": "S", "proton_affinity_kcal_per_mol": 209.4}

CNC(NO)[Si](C)(C)c1cc(C)cc(NC(=O)C2CCCC2)c1

{"ion_formed": "C[NH2+]C(NO)[Si](C)(C)c1cc(C)cc(NC(=O)C2CCCC2)c1", "atom": "N", "proton_affinity_kcal_per_mol": 245.9}
{"ion_formed": "CNC([NH2+]O)[Si](C)(C)c1cc(C)cc(NC(=O)C2CCCC2)c1", "atom": "N", "proton_affinity_kcal_per_mol": 241.6}
{"ion_formed": "CNC(NO)[Si](C)(C)c1cc(C)cc(NC(=[OH+])C2CCCC2)c1", "atom": "O", "proton_affinity_kcal_per_mol": 222.6}

CNC(Nc1nnco1)C(=O)Nc1cnnn1C[Si](C)(C)C

{"ion_formed": "CNC(Nc1nnco1)C(=O)Nc1c[nH+]nn1C[Si](C)(C)C", "atom": "N", "proton_affinity_kcal_per_mol": 232.7}
{"ion_formed": "CNC(Nc1nnco1)C(=O)Nc1cn[nH+]n1C[Si](C)(C)C", "atom": "N", "proton_affinity_kcal_per_mol": 224.1}
{"ion_formed": "C[NH2+]C(Nc1nnco1)C(=O)Nc1cnnn1C[Si](C)(C)C", "atom": "N", "proton_affinity_kcal_per_mol": 217.7}
{"ion_formed": "CNC(Nc1[nH+]nco1)C(=O)Nc1cnnn1C[Si](C)(C)C", "atom": "N", "proton_affinity_kcal_per_mol": 217.6}
{"ion_formed": "CNC(Nc1nnco1)C(=[OH+])Nc1cnnn1C[Si](C)(C)C", "atom": "O", "proton_affinity_kcal_per_mol": 215.2}
{"ion_formed": "CNC(Nc1n[nH+]co1)C(=O)Nc1cnnn1C[Si](C)(C)C", "atom": "N", "proton_affinity_kcal_per_mol": 210.9}
{"ion_formed": "CNC([NH2+]c1nnco1)C(=O)Nc1cnnn1C[Si](C)(C)C", "atom": "N", "proton_affinity_kcal_per_mol": 198.7}

CNC(O)(CN)Cc1ccnnc1

{"ion_formed": "CNC(O)(CN)Cc1ccn[nH+]c1", "atom": "N", "proton_affinity_kcal_per_mol": 231.0}
{"ion_formed": "CNC(O)(CN)Cc1cc[nH+]nc1", "atom": "N", "proton_affinity_kcal_per_mol": 229.2}
{"ion_formed": "C[NH2+]C(O)(CN)Cc1ccnnc1", "atom": "N", "proton_affinity_kcal_per_mol": 224.1}
{"ion_formed": "CNC(O)(C[NH3+])Cc1ccnnc1", "atom": "N", "proton_affinity_kcal_per_mol": 220.6}

CNC(O)ON(C#N)C1OCC(Br)(CCO)CS1

{"ion_formed": "C[NH2+]C(O)ON(C#N)C1OCC(Br)(CCO)CS1", "atom": "N", "proton_affinity_kcal_per_mol": 221.8}
{"ion_formed": "CNC(O)ON(C#N)C1OCC(Br)(CCO)C[SH+]1", "atom": "S", "proton_affinity_kcal_per_mol": 201.0}
{"ion_formed": "CNC(O)O[NH+](C#N)C1OCC(Br)(CCO)CS1", "atom": "N", "proton_affinity_kcal_per_mol": 198.5}

CNC(Sc1ccnnn1)c1[nH]c(OC(C)(C)CN)nc1C

{"ion_formed": "CNC(Sc1ccnnn1)c1[nH]c(OC(C)(C)CN)[nH+]c1C", "atom": "N", "proton_affinity_kcal_per_mol": 251.3}
{"ion_formed": "CNC(Sc1ccnnn1)c1[nH]c(OC(C)(C)C[NH3+])nc1C", "atom": "N", "proton_affinity_kcal_per_mol": 244.1}
{"ion_formed": "C[NH2+]C(Sc1ccnnn1)c1[nH]c(OC(C)(C)CN)nc1C", "atom": "N", "proton_affinity_kcal_per_mol": 231.6}
{"ion_formed": "CNC(Sc1ccnn[nH+]1)c1[nH]c(OC(C)(C)CN)nc1C", "atom": "N", "proton_affinity_kcal_per_mol": 224.3}
{"ion_formed": "CNC(Sc1cc[nH+]nn1)c1[nH]c(OC(C)(C)CN)nc1C", "atom": "N", "proton_affinity_kcal_per_mol": 218.5}

CNC1(B(O)O)C(NCc2c[nH]nn2)CC1(OCO)C(C)=O

{"ion_formed": "C[NH2+]C1(B(O)O)C(NCc2c[nH]nn2)CC1(OCO)C(C)=O", "atom": "N", "proton_affinity_kcal_per_mol": 243.9}
{"ion_formed": "CNC1(B(O)O)C([NH2+]Cc2c[nH]nn2)CC1(OCO)C(C)=O", "atom": "N", "proton_affinity_kcal_per_mol": 237.0}
{"ion_formed": "CNC1(B(O)O)C(NCc2c[nH]n[nH+]2)CC1(OCO)C(C)=O", "atom": "N", "proton_affinity_kcal_per_mol": 227.4}
{"ion_formed": "CNC1(B(O)O)C(NCc2c[nH][nH+]n2)CC1(OCO)C(C)=O", "atom": "N", "proton_affinity_kcal_per_mol": 211.8}
{"ion_formed": "CNC1(B(O)O)C(NCc2c[nH]nn2)CC1([OH+]CO)C(C)=O", "atom": "O", "proton_affinity_kcal_per_mol": 209.6}
{"ion_formed": "CNC1(B(O)O)C(NCc2c[nH]nn2)CC1(OC[OH2+])C(C)=O", "atom": "O", "proton_affinity_kcal_per_mol": 206.1}

CNC1(B(O)O)CCC(S(C)(=O)=O)CS1

{"ion_formed": "C[NH2+]C1(B(O)O)CCC(S(C)(=O)=O)CS1", "atom": "N", "proton_affinity_kcal_per_mol": 221.0}
{"ion_formed": "CNC1(B(O)O)CCC(S(C)(=O)=O)C[SH+]1", "atom": "S", "proton_affinity_kcal_per_mol": 207.6}
{"ion_formed": "CNC1(B(O)O)CCC(S(C)(=O)=[OH+])CS1", "atom": "O", "proton_affinity_kcal_per_mol": 197.1}